# Calculated reaction enthalpies from bond strengths (gas phase, 298.15 K, bond dissociation enthalpies in kJ/mol, machine-learned potential, ±2 kJ/mol)

CC(=O)ON1CCC(F)CC1 + [H][H] (hydrogen) -> FC1CCNCC1 + CC(=O)O (acetic acid): ΔH -193.3 kJ/mol
  broken: N-O in CC(=O)ON1CCC(F)CC1 227.3, H-H in [H][H] (hydrogen) 435.4
  formed: N-H in FC1CCNCC1 398.7, O-H in CC(=O)O (acetic acid) 457.3